## Electron affinities of radicals, computed (isolated molecules, 298.15 K, machine-learned potential, ±0.4 kcal/mol)

| radical | anion | electron affinity (kcal/mol) |
| --- | --- | --- |
| [C]#CC(C)CC | [C-]#CC(C)CC | 67.1 |